Reaction enthalpies from bond strengths, calculated (isolated molecules, 298.15 K, bond dissociation enthalpies in kJ/mol, ±2 kJ/mol)

CSc1csc(SC)n1 + Br -> CBr + CSc1csc(S)n1: ΔH 24 kJ/mol
  broken: C-S in CSc1csc(SC)n1 273, Br-H in Br 365
  formed: C-Br in CBr 294, S-H in CSc1csc(S)n1 320